**Geometry, calculated (gas phase, Å, at the energy minimum)**

18
C5H9NO2S
S -2.8062 0.5187 1.6270
C 2.1601 0.6089 -0.2461
C 1.0854 0.0732 0.6938
H -1.1651 -1.1472 1.6413
O 2.3698 -0.2074 -1.3753
O -0.3377 -0.6346 -2.2102
H -2.9653 1.3618 0.5992
H 1.5496 -0.2617 -1.8835
H -0.5287 1.3461 0.0297
H 1.9108 1.6358 -0.5393
H 1.2697 -0.9903 0.8606
N -1.7838 -1.0871 -0.4068
H -2.4839 -1.7566 -0.6814
C -0.3183 0.2840 0.1608
C -0.7441 -0.5181 -1.0792
C -1.4909 -0.4490 0.8704
H 1.1667 0.5810 1.6580
H 3.1118 0.6426 0.2810
SMILES: O=C1N[C@H](S)[C@H]1CCO

17
C5H8ClNO2
H 2.9595 0.9655 -1.7339
Cl 3.5371 0.7718 0.5518
H 2.4802 2.3871 -0.7700
H -1.9063 -1.3969 2.7195
H -1.3402 -0.0049 -2.2552
C -0.7152 -0.4385 -1.4797
H -1.3811 0.2703 2.4215
N 0.6069 0.1015 -1.6171
O -1.3849 -0.1435 -0.2494
C 1.1390 0.7242 -0.6533
O -0.5008 -2.0100 0.6540
H -2.9146 -0.2763 1.7585
C -1.9018 -0.5877 1.9986
C -1.1824 -1.0272 0.7599
H 0.6482 0.8802 0.3079
H -0.6505 -1.5164 -1.6055
C 2.5068 1.3008 -0.8078
SMILES: CC(=O)OC/N=C/CCl

36
C13H18N2O2S
H -0.9156 -3.8913 -1.5170
C 2.7033 -0.8410 2.4301
H -1.2255 -3.2248 -3.8223
C -0.2052 -0.5214 0.3082
N -0.4117 -1.0897 -0.9008
H -2.1637 -2.6574 0.2148
H -3.5138 -2.4070 -0.9011
C 1.2196 -0.0565 0.5668
H -2.3332 -0.3614 -1.2324
H -0.7199 3.9471 -0.1232
C 1.5303 -0.0379 2.1021
S 0.5372 2.1926 -1.1968
C -1.9339 -3.6019 -1.7742
H -0.1435 1.9355 1.5471
H 1.3104 1.6241 3.5234
C -1.7686 -1.2761 -1.4109
H 2.4744 1.5968 0.0768
O -1.1005 -0.3800 1.1282
H 1.9152 -0.6974 0.0274
H 0.7468 4.5894 -0.8738
N 3.6511 -1.4601 2.6691
C 1.6942 1.4542 2.5202
H 2.1274 3.8792 0.9664
C 1.0703 3.6286 1.0754
H -2.5587 -4.4917 -1.7756
O -1.6533 -1.4975 -2.7980
C -2.4311 -2.5144 -0.8274
H 0.6642 -0.4580 2.6129
H 0.6349 4.2978 1.8168
C 0.3446 3.7794 -0.2714
C 1.4016 1.4202 0.1918
C 0.9199 2.1643 1.4237
H -2.9510 -2.9095 -3.5607
C -1.9601 -2.8680 -3.1039
H 0.2979 -1.0079 -1.6100
H 2.7464 1.7416 2.4983
SMILES: N#C[C@H]1C[C@H]2CCS[C@@H]2[C@@H]1C(=O)N[C@@H]1CCCO1

41
C14H21BN2O2S
H 3.0345 0.5401 -1.4156
S -0.0706 -0.6349 1.9806
C 2.3429 0.0748 -2.1328
C 1.6124 -3.8680 -0.8981
H 0.9178 1.6840 -1.6399
H -0.6771 1.4751 3.9491
H -2.8098 -0.5150 0.8161
C -2.5447 0.4600 1.2268
H 3.8732 -1.4019 -3.5552
H -4.3307 0.5821 2.4158
C 0.7215 -2.8484 -0.5592
H 3.4380 -4.3475 -1.9245
H 1.6778 0.3846 0.7520
C 2.7431 -3.5678 -1.6431
C 1.0187 -1.5683 -0.9926
C 0.3051 -0.2562 -0.7873
B 2.9871 0.2998 -3.5619
O 2.7063 1.4611 -4.2205
C 0.5992 0.3282 0.5984
H -0.7345 2.2729 2.3766
H -2.0690 1.0446 0.4369
H 0.2103 1.3444 0.6667
H 1.4299 -4.8881 -0.5936
H -3.1091 1.7335 4.2021
C -1.5801 0.2890 2.3953
H 3.1647 1.5009 -5.0628
C -2.5931 2.3283 3.4313
H -4.4599 1.3685 0.8353
C -3.7937 1.2037 1.6814
H -2.3852 3.3104 3.8545
C 2.1864 -1.3682 -1.7338
O 3.8161 -0.6133 -4.1228
H -4.2346 3.0352 2.4541
C 0.9210 0.6265 -1.8997
H -0.1662 -3.0524 0.0226
H -0.7735 -0.3591 -0.9048
C -1.2911 1.6305 3.0619
H 0.3350 0.5129 -2.8127
N -3.4095 2.4943 2.2361
N 3.0432 -2.3300 -2.0678
H -2.0518 -0.3663 3.1352
SMILES: OB(O)[C@H]1C[C@H](CSC2CCNCC2)c2cccnc21